## Calculated bond dissociation enthalpies (isolated molecules, 298.15 K, some bonds left out, machine-learned potential, ±0.5 kcal/mol)

### CN=CCc1ccncc1

bond: radicals formed; bond dissociation enthalpy (kcal/mol)
- C-H: CN=CCc1[c]cncc1 + [H]; 113.2
- C-H: CN=CCc1c[c]ncc1 + [H]; 107.1
- C-H: CN=[C]Cc1ccncc1 + [H]; 97.6
- C-C: [CH2]C=NC + [c]1ccncc1; 91.3
- C-H: [CH2]N=CCc1ccncc1 + [H]; 89.1
- C-H: CN=C[CH]c1ccncc1 + [H]; 82.3
- C-C: [CH]=NC + [CH2]c1ccncc1; 78.5
- C-N: [CH3] + [N]=CCc1ccncc1; 75.0

### BrC(Cc1ccccc1)c1ccco1

- C-H: BrC(Cc1ccccc1)c1[c]cco1 + [H]; 120.4
- C-H: BrC(Cc1ccccc1)c1c[c]co1 + [H]; 120.1
- C-H: BrC(Cc1ccccc1)c1cc[c]o1 + [H]; 120.0
- C-H: BrC(Cc1cc[c]cc1)c1ccco1 + [H]; 112.9
- C-H: BrC(Cc1c[c]ccc1)c1ccco1 + [H]; 112.6
- C-H: BrC(Cc1[c]cccc1)c1ccco1 + [H]; 112.5
- C-C: Br[CH]Cc1ccccc1 + [c]1ccco1; 111.3
- C-C: [CH2]C(Br)c1ccco1 + [c]1ccccc1; 101.8
- C-H: BrC([CH]c1ccccc1)c1ccco1 + [H]; 88.0
- C-H: Br[C](Cc1ccccc1)c1ccco1 + [H]; 85.4
- C-C: Br[CH]c1ccco1 + [CH2]c1ccccc1; 65.5
- C-Br: [Br] + [CH](Cc1ccccc1)c1ccco1; 56.3

### BrCCBr

- C-H: Br[CH]CBr + [H]; 97.4
- C-C: [CH2]Br + [CH2]Br; 89.6
- C-Br: [Br] + [CH2]CBr; 68.5

### BrCCC1CCC1

- C-H: BrCCC1[CH]CC1 + [H]; 100.5
- C-H: BrCCC1C[CH]C1 + [H]; 100.1
- C-H: Br[CH]CC1CCC1 + [H]; 98.8
- C-H: BrCC[C]1CCC1 + [H]; 98.8
- C-H: BrC[CH]C1CCC1 + [H]; 96.0
- C-C: [CH2]Br + [CH2]C1CCC1; 89.3
- C-C: [CH2]CBr + [CH]1CCC1; 88.6
- C-Br: [Br] + [CH2]CC1CCC1; 71.6

### BrCCOc1ccccc1

- C-H: BrCCOc1cc[c]cc1 + [H]; 113.7
- C-H: BrCCOc1[c]cccc1 + [H]; 112.8
- C-H: BrCCOc1c[c]ccc1 + [H]; 112.6
- C-O: [O]CCBr + [c]1ccccc1; 101.5
- C-H: Br[CH]COc1ccccc1 + [H]; 100.3
- C-H: BrC[CH]Oc1ccccc1 + [H]; 92.2
- C-C: [CH2]Br + [CH2]Oc1ccccc1; 87.4
- C-Br: [Br] + [CH2]COc1ccccc1; 71.1
- C-O: [CH2]CBr + [O]c1ccccc1; 64.2

### C#CC(Br)CCl

- C-H: [C]#CC(Br)CCl + [H]; 134.1
- C-C: [C]#C + ClC[CH]Br; 119.8
- C-H: C#CC(Br)[CH]Cl + [H]; 96.1
- C-H: C#C[C](Br)CCl + [H]; 87.4
- C-Cl: C#CC([CH2])Br + [Cl]; 81.6
- C-C: C#C[CH]Br + [CH2]Cl; 75.9
- C-Br: C#C[CH]CCl + [Br]; 56.5

### C#CC(Br)CO

- C-H: [C]#CC(Br)CO + [H]; 133.9
- C-C: [C]#C + OC[CH]Br; 122.7
- O-H: C#CC(Br)C[O] + [H]; 107.5
- C-O: C#CC([CH2])Br + [OH]; 94.1
- C-H: C#C[C](Br)CO + [H]; 89.3
- C-C: C#C[CH]Br + [CH2]O; 77.0
- C-Br: C#C[CH]CO + [Br]; 59.1

### C#CC(Br)COc1ccccc1

- C-H: [C]#CC(Br)COc1ccccc1 + [H]; 133.9
- C-C: [C]#C + Br[CH]COc1ccccc1; 121.6
- C-H: C#CC(Br)COc1cc[c]cc1 + [H]; 113.7
- C-H: C#CC(Br)COc1c[c]ccc1 + [H]; 112.6
- C-H: C#CC(Br)COc1[c]cccc1 + [H]; 112.3
- C-O: C#CC(Br)C[O] + [c]1ccccc1; 101.4
- C-H: C#CC(Br)[CH]Oc1ccccc1 + [H]; 92.4
- C-H: C#C[C](Br)COc1ccccc1 + [H]; 87.3
- C-C: C#C[CH]Br + [CH2]Oc1ccccc1; 75.5
- C-O: C#CC([CH2])Br + [O]c1ccccc1; 64.2
- C-Br: C#C[CH]COc1ccccc1 + [Br]; 56.8